Distorted molecules, computed positions (bohr) and forces (hartree/bohr, ±0.00018). Atoms in the order of the SMILES, hydrogens last

## C=C[C@@](N)(C#N)CP(C)C

Energy above the relaxed shape: 0.3961 hartree

Positions:
C1 3.733 -2.285 -4.882
C2 1.556 -1.718 -3.865
C3 0.208 -1.788 -1.845
N4 -1.583 -3.155 -1.721
C5 2.032 -3.195 0.411
N6 3.209 -3.873 2.160
C7 -0.643 0.897 -0.602
P8 -2.310 1.136 2.085
C9 -3.227 3.946 2.232
C10 0.388 1.673 4.526
H11 4.330 -1.921 -6.478
H12 4.883 -3.228 -3.178
H13 -0.065 -0.928 -5.608
H14 -3.213 -3.413 -0.032
H15 -1.801 -5.304 -2.329
H16 0.967 2.114 -0.510
H17 -1.920 1.323 -1.783
H18 -5.180 3.890 0.697
H19 -2.216 5.576 1.670
H20 -4.290 4.697 3.854
H21 -0.247 2.150 6.487
H22 2.130 3.240 3.607
H23 2.030 0.322 4.741

Forces:
C1 -0.0151 -0.0680 0.2385
C2 0.0042 0.0636 -0.2526
C3 0.1202 0.1004 0.2379
N4 -0.3592 -0.2758 0.0159
C5 0.0427 0.0310 0.0135
N6 -0.0140 -0.0027 -0.0137
C7 0.1322 -0.0495 0.0083
P8 0.0563 -0.1732 0.1216
C9 -0.1503 0.1656 -0.0472
C10 0.0696 0.0166 -0.0236
H11 0.0558 0.0303 -0.1573
H12 -0.0046 0.0193 -0.0499
H13 0.0442 -0.0148 0.0462
H14 0.0767 0.0364 -0.0589
H15 0.0307 0.0873 0.0096
H16 0.0103 0.0119 -0.0106
H17 -0.0891 0.0489 -0.1070
H18 0.0521 0.0085 0.0354
H19 0.0233 0.0122 -0.0129
H20 0.0068 -0.0192 0.0046
H21 0.0038 0.0038 -0.0221
H22 -0.0630 -0.0239 0.0258
H23 -0.0334 -0.0087 -0.0014

## CC#CCN(C)/C=C/[S@@](C)=O

Energy above the relaxed shape: 0.0262 hartree

Positions:
C1 -3.899 -6.045 -3.982
C2 -1.923 -5.105 -2.466
C3 -0.057 -4.323 -1.337
C4 1.983 -3.331 0.297
N5 1.414 -1.130 1.564
C6 -0.587 -1.440 3.476
C7 1.353 1.134 0.196
C8 -0.042 3.167 0.769
S9 0.389 5.848 -1.271
C10 1.783 7.822 0.959
O11 2.641 5.267 -2.873
H12 -5.060 -7.375 -2.960
H13 -5.162 -4.480 -4.589
H14 -3.315 -6.883 -5.839
H15 3.605 -2.879 -0.931
H16 2.590 -4.808 1.664
H17 -0.178 -3.136 4.628
H18 -0.386 0.112 4.870
H19 -2.582 -1.371 2.686
H20 2.652 1.203 -1.257
H21 -1.431 3.293 2.237
H22 2.038 9.748 0.143
H23 3.426 7.116 1.816
H24 0.243 8.200 2.419

Forces:
C1 -0.0347 0.0018 -0.0430
C2 0.0583 0.0199 0.0271
C3 -0.0290 -0.0133 -0.0086
C4 0.0267 -0.0397 -0.0344
N5 -0.0387 0.0491 0.0372
C6 0.0020 0.0150 0.0116
C7 -0.0210 -0.0202 0.0430
C8 0.0046 0.0062 -0.0143
S9 0.0241 -0.0161 -0.0044
C10 -0.0574 0.0570 0.0261
O11 -0.0122 -0.0067 -0.0103
H12 -0.0029 -0.0063 0.0006
H13 0.0052 -0.0073 0.0071
H14 0.0021 0.0028 0.0208
H15 -0.0017 -0.0082 0.0034
H16 -0.0035 0.0084 -0.0098
H17 -0.0077 0.0032 -0.0141
H18 -0.0039 -0.0043 -0.0103
H19 0.0239 -0.0064 0.0070
H20 0.0242 0.0042 -0.0331
H21 -0.0048 0.0003 0.0027
H22 0.0049 -0.0178 -0.0010
H23 0.0211 -0.0140 0.0061
H24 0.0204 -0.0074 -0.0098

## N[C@@H](Cl)CCOC(F)(F)F

Energy above the relaxed shape: 0.0254 hartree

Positions:
N1 -2.783 0.859 -3.040
C2 -2.666 -0.952 -0.986
Cl3 -5.036 -3.612 -1.260
C4 -0.075 -2.296 -0.742
C5 1.885 -0.352 -0.150
O6 1.417 0.511 2.296
C7 2.821 2.393 3.286
F8 5.193 1.715 3.269
F9 2.074 3.062 5.480
F10 2.531 4.496 1.779
H11 -4.588 1.693 -3.182
H12 -2.484 -0.216 -4.706
H13 -3.254 -0.055 0.646
H14 0.167 -3.140 -2.526
H15 -0.329 -3.751 0.773
H16 3.782 -1.376 -0.006
H17 1.976 1.171 -1.383

Forces:
N1 -0.0142 -0.0312 -0.0190
C2 0.0004 -0.0155 -0.0345
Cl3 0.0062 0.0107 -0.0019
C4 -0.0455 0.0201 0.0229
C5 0.0546 -0.0526 0.0225
O6 -0.0290 0.0096 0.0464
C7 -0.0200 0.0042 -0.0692
F8 0.0252 0.0067 0.0081
F9 -0.0074 -0.0050 0.0314
F10 0.0130 -0.0086 0.0070
H11 0.0288 -0.0157 0.0036
H12 -0.0069 0.0245 0.0228
H13 -0.0085 0.0153 0.0351
H14 0.0136 -0.0154 -0.0202
H15 0.0102 0.0133 -0.0149
H16 -0.0198 0.0154 -0.0123
H17 -0.0007 0.0242 -0.0278

## C=C(CC)CO/C=C\C1CCC1

Energy above the relaxed shape: 0.0891 hartree

Positions:
C1 -2.935 -3.155 -6.789
C2 -1.666 -2.789 -4.480
C3 -1.929 -4.601 -2.169
C4 0.651 -5.794 -1.356
C5 0.186 -0.810 -4.337
O6 -0.144 0.501 -1.868
C7 1.643 2.474 -1.650
C8 1.932 3.464 0.643
C9 0.468 2.825 2.865
C10 -0.985 4.822 4.304
C11 -0.125 3.585 6.963
C12 2.114 2.209 5.391
H13 -4.297 -4.587 -6.799
H14 -2.944 -2.009 -8.130
H15 -2.633 -3.483 -0.660
H16 -3.285 -6.063 -2.648
H17 0.476 -7.049 0.029
H18 1.276 -6.922 -3.101
H19 2.001 -4.317 -0.966
H20 2.236 -1.546 -4.395
H21 0.040 0.427 -5.740
H22 2.827 2.888 -3.228
H23 3.321 4.992 0.692
H24 -0.759 1.201 2.421
H25 -0.084 6.884 4.124
H26 -3.074 5.056 3.914
H27 0.395 4.716 8.478
H28 -1.609 2.251 7.469
H29 3.727 3.553 5.434
H30 2.611 0.539 5.896

Forces:
C1 0.0265 -0.0782 0.1833
C2 -0.0390 -0.0488 -0.0437
C3 0.0211 0.0062 -0.0273
C4 -0.0079 0.0352 -0.1060
C5 0.0531 -0.0261 0.0861
O6 0.0249 0.0098 -0.0388
C7 -0.0274 -0.0359 0.0244
C8 0.0180 0.0270 -0.0247
C9 0.0119 -0.0334 0.0295
C10 0.0027 0.0532 0.0276
C11 -0.0074 -0.0297 -0.0709
C12 -0.0610 0.1500 -0.0306
H13 -0.0159 -0.0235 -0.0047
H14 0.0088 0.1029 -0.1173
H15 -0.0098 0.0092 0.0160
H16 -0.0017 -0.0013 0.0008
H17 -0.0087 -0.0471 0.0636
H18 -0.0003 0.0169 0.0251
H19 0.0053 0.0004 0.0040
H20 -0.0282 0.0054 0.0032
H21 -0.0099 0.0563 -0.0603
H22 0.0017 0.0023 -0.0107
H23 -0.0035 -0.0032 0.0071
H24 0.0037 0.0060 0.0044
H25 -0.0165 -0.0452 0.0006
H26 0.0244 -0.0056 0.0050
H27 0.0075 0.0227 0.0252
H28 0.0039 -0.0022 0.0051
H29 -0.0065 -0.0113 -0.0026
H30 0.0302 -0.1122 0.0262